**Heats of reaction (calculated, gas phase, 298.15 K, from a machine-learned potential, ±3 kJ/mol)**

reaction: type | heat of reaction (kJ/mol) | ΔG (kJ/mol)
C=CC=CN(C)CC(C)=O + C=CC=C → CC(=O)CN(C)C=CC1CC=CCC1: Diels-Alder reaction with 1,3-butadiene | -144.0 | -81.8
C=CCC1CCC=CC1OC(C)=O + ClCl → C=CCC1(Cl)CCC=CC1OC(C)=O + Cl: chlorination of a saturated carbon | -131.5 | -127.2
NC(=O)CNC(=O)OCO + C → CCNC(=O)OCO + NC=O: exchange of groups with methane | 34.7 | 25.9